Enthalpies of homolysis, calculated (isolated molecules, 298.15 K, from a machine-learned potential, ±0.4 kcal/mol):

**N#CC1CN1CF**

| bond | radicals formed | enthalpy of homolysis (kcal/mol) |
| --- | --- | --- |
| C-N | N#CC1C[N]1 + [CH2]F | 87.0 |
| C-H | N#CC1CN1[CH]F + [H] (hydrogen atom) | 100.5 |
| C-H | N#C[C]1CN1CF + [H] (hydrogen atom) | 101.4 |
| C-H | N#CC1[CH]N1CF + [H] (hydrogen atom) | 107.4 |
| C-F | [CH2]N1CC1C#N + [F] (fluorine atom) | 113.2 |
| C-C | [C]#N + FCN1[CH]C1 | 124.0 |

**N#CCC1CN1C#N**

| bond | radicals formed | enthalpy of homolysis (kcal/mol) |
| --- | --- | --- |
| C-C | [CH2]C#N + N#CN1[CH]C1 | 89.9 |
| C-H | N#C[CH]C1CN1C#N + [H] (hydrogen atom) | 92.2 |
| C-N | N#CCC1C[N]1 + [C]#N | 105.9 |
| C-H | N#CC[C]1CN1C#N + [H] (hydrogen atom) | 106.5 |
| C-H | N#CCC1[CH]N1C#N + [H] (hydrogen atom) | 107.6 |
| C-C | [C]#N + [CH2]C1CN1C#N | 115.9 |

**N#CCN1CC1Br**

| bond | radicals formed | enthalpy of homolysis (kcal/mol) |
| --- | --- | --- |
| C-N | [CH2]C#N + BrC1C[N]1 | 71.0 |
| C-Br | N#CCN1[CH]C1 + [Br] (bromine atom) | 74.2 |
| C-H | N#C[CH]N1CC1Br + [H] (hydrogen atom) | 88.0 |
| C-H | N#CCN1C[C]1Br + [H] (hydrogen atom) | 102.7 |
| C-H | N#CCN1[CH]C1Br + [H] (hydrogen atom) | 105.4 |
| C-C | [C]#N + [CH2]N1CC1Br | 114.1 |